Computed dissociation curves (isolated molecules, molecules kept rigid in the shapes that they have in contact, zero with the same shapes far apart, ±0.4 kJ/mol):

**methanol (CO) and benzene (c1ccccc1), C···C**

distance (Å)  energy (kJ/mol)
3.22          -8
3.42          -16
3.62          -17
3.82          -16
4.02          -14
4.32          -11
4.62          -9
5.12          -5
5.62          -3
6.62          -2
7.62          -1
9.62          0

**fluorobenzene (Fc1ccccc1) and hydrazine (NN), C···N**

distance (Å)  energy (kJ/mol)
2.91          -7
3.11          -15
3.31          -17
3.51          -16
3.71          -14
4.01          -11
4.31          -8
4.81          -5
5.31          -3
6.31          -1
7.31          -1
9.31          0

**N/C=C/C=C/O and dimethylamine (CNC), H···N**

distance (Å)  energy (kJ/mol)
1.43          -15
1.63          -39
1.83          -44
2.03          -41
2.23          -36
2.53          -27
2.83          -20
3.33          -12
3.83          -7
4.83          -3
5.83          -1
7.83          0

**Cc1cncs1 and pyrrole (c1cc[nH]c1), N···H**

distance (Å)  energy (kJ/mol)
1.60          -13
1.80          -28
2.00          -31
2.20          -29
2.40          -26
2.70          -20
3.00          -15
3.50          -9
4.00          -6
5.00          -3
6.00          -2
8.00          -1